# Computed conformers (gas phase, atoms numbered as in the SMILES, hydrogens last, machine-learned potential, ±0.1 kcal/mol)

## OC[C@@H](O)Cc1ccc(C(F)(F)F)cc1

conformer: shape | relative energy (kcal/mol)
1: H16-O1-C2-C3 -51°; O1-C2-C3-O4 60°; C2-C3-O4-H20 -172°; C2-C3-C5-C6 -179°; C3-C5-C6-C7 94° | 0.00
2: H16-O1-C2-C3 56°; O1-C2-C3-O4 -64°; C2-C3-O4-H20 172°; C2-C3-C5-C6 63°; C3-C5-C6-C7 85° | 0.55
3: H16-O1-C2-C3 165°; O1-C2-C3-O4 -62°; C2-C3-O4-H20 49°; C2-C3-C5-C6 62°; C3-C5-C6-C7 77° | 0.61
4: H16-O1-C2-C3 -166°; O1-C2-C3-O4 59°; C2-C3-O4-H20 -45°; C2-C3-C5-C6 -53°; C3-C5-C6-C7 106°; hydrogen bond O4-H···O1 2.22 Å | 0.69
5: H16-O1-C2-C3 -75°; O1-C2-C3-O4 -43°; C2-C3-O4-H20 29°; C2-C3-C5-C6 -56°; C3-C5-C6-C7 100°; hydrogen bond O4-H···O1 2.09 Å | 0.76

## OC[C@@H](S)CCc1ccccc1

1: H13-O1-C2-C3 -51°; O1-C2-C3-S4 56°; C2-C3-S4-H17 68°; C2-C3-C5-C6 173°; C3-C5-C6-C7 -60° | 0.00
2: H13-O1-C2-C3 55°; O1-C2-C3-S4 -60°; C2-C3-S4-H17 -65°; C2-C3-C5-C6 172°; C3-C5-C6-C7 -176° | 1.79
3: H13-O1-C2-C3 74°; O1-C2-C3-S4 171°; C2-C3-S4-H17 67°; C2-C3-C5-C6 175°; C3-C5-C6-C7 -61° | 2.16
4: H13-O1-C2-C3 -52°; O1-C2-C3-S4 59°; C2-C3-S4-H17 68°; C2-C3-C5-C6 -47°; C3-C5-C6-C7 -65° | 2.37
5: H13-O1-C2-C3 -72°; O1-C2-C3-S4 -63°; C2-C3-S4-H17 46°; C2-C3-C5-C6 169°; C3-C5-C6-C7 -180° | 2.58

## OC[C@@H](S)CCl

1: H7-O1-C2-C3 -177°; O1-C2-C3-S4 -64°; C2-C3-S4-H11 50°; C2-C3-C5-Cl6 63° | 0.00
2: H7-O1-C2-C3 -81°; O1-C2-C3-S4 176°; C2-C3-S4-H11 70°; C2-C3-C5-Cl6 -63° | 0.98
3: H7-O1-C2-C3 -54°; O1-C2-C3-S4 67°; C2-C3-S4-H11 -148°; C2-C3-C5-Cl6 66° | 0.98
4: H7-O1-C2-C3 -83°; O1-C2-C3-S4 -67°; C2-C3-S4-H11 -162°; C2-C3-C5-Cl6 56° | 1.84
5: H7-O1-C2-C3 -63°; O1-C2-C3-S4 -53°; C2-C3-S4-H11 46°; C2-C3-C5-Cl6 -62° | 1.88